# Isomers, computed (gas phase, 298.15 K)

## C14H26N4OSi (±0.04 eV)

isomer: ΔH relative to the lowest isomer listed (eV)
- CCNC(=O)c1cccc(N(CC)CN[Si](C)(C)C)n1: 0.000
- CNc1[nH]c(N[C@@H](NC)[Si](C)(C)C)cc1C#CCCO: 3.865
- C[Si](C)(CCO)[C@@H]1CCCC[C@@H]1NCc1cncnn1: 2.840

## C17H27NO4S2 (±0.015 eV)

- O=S(=O)(N[C@@]12CCCC[C@]13CCO[C@@H]32)[C@@H]1CSCC[C@H]2CCO[C@@H]21: 1.348
- O=S(=O)(N[C@@]12CCCC[C@@]13CCO[C@H]32)[C@H]1CSCC[C@@H]2CCO[C@H]21: 0.135
- O=S(=O)(N[C@@]12CCCC[C@@]13CCO[C@H]32)[C@@H]1CSCC[C@@H]2CCO[C@H]21: 0.000

## C3H4BN3O4S (±0.02 eV)

- O=C(Cc1nnsn1)OB(O)O: 0.000
- O=C(O)OB(O)c1nnc(S)[nH]1: 0.649

## C12H16O (±0.01 eV)

- C=C[C@@H](C#CC)OC/C=C/C(=C)C: 0.000
- C=C[C@@H](C#CC)OC/C=C\C(=C)C: 0.177

## C4H9ClN2O (±0.008 eV)

- CN(C)C/C(Cl)=N/O: 0.000
- CN(C)C/C(Cl)=N\O: 0.127

## C7H12ClFN2O3 (±0.01 eV)

- CCO[C@@H]1CN[C@](F)([N+](=O)[O-])C[C@@H]1Cl: 0.025
- CCO[C@@H]1CN[C@@](F)([N+](=O)[O-])C[C@@H]1Cl: 0.146
- CCO[C@@H]1CN[C@@](F)([N+](=O)[O-])C[C@H]1Cl: 0.000

## C10H19NO2S3 (±0.011 eV)

- O=S(=O)([C@@H]1CCCSNC1)[C@H]1CCCCS1: 0.019
- O=S(=O)([C@@H]1CCCSNC1)[C@@H]1CCCCS1: 0.000

## C8H19N2PS2 (±0.01 eV)

- CN[C@@H]1CCN[C@@](S)(P(C)C)CS1: 0.117
- CN[C@@H]1CCN[C@](S)(P(C)C)CS1: 0.000